**Isomers (calculated, isolated molecules, 298.15 K)**

**C9H15FO2 (±2 kJ/mol)**

isomer: relative enthalpy (kJ/mol)
C=C[C@@H](COC)OC/C=C/CF: 343.2
C=C[C@@H](CF)OC/C=C/COC: 340.2
C[C@@H](CC1CCC1)OC(=O)CF: 162.0
CC(=O)O[C@@H](CF)CC1CCC1: 146.2
CC(C)(C)CC(=O)C(=O)CCF: 119.6
CC(C)(C)COC(=O)/C=C/CF: 116.8
C=C(C)C[C@@H](C)OC(=O)CCF: 114.6
CC(C)(C)C(=O)CCC(=O)CF: 102.8
CC(C)(C)/C(O)=C/C(=O)CCF: 89.4
CC(C)(C)[C@@H]1C(=O)OC[C@H]1CF: 63.4
CC(=O)O[C@H]1CC[C@H](CF)CC1: 35.9
CC[C@@H]1C[C@H](F)CC[C@H]1C(=O)O: 0.0

**C7H10O3S (±0.9 kJ/mol)**

S=C(C[C@@H]1CO1)OC[C@H]1CO1: 0.7
S=C(C[C@@H]1CO1)OC[C@@H]1CO1: 0.0

**C13H15NO2 (±1.1 kJ/mol)**

C=C[C@@H](O/C=C/c1ccc(N)cc1)C(C)=O: 2.0
C=C[C@@H](O/C=C\c1ccc(N)cc1)C(C)=O: 0.0

**C13H14O5 (±1.2 kJ/mol)**

COC(=O)/C(O)=C\C(=O)Cc1ccc(OC)cc1: 36.4
COC(=O)/C(O)=C/C(=O)Cc1ccc(OC)cc1: 0.0

**C9H17NO3S2 (±1 kJ/mol)**

CS(=O)(=O)[C@@H]1N[C@@H]1COC1CCSCC1: 12.3
CS(=O)(=O)[C@@H]1N[C@H]1COC1CCSCC1: 0.0

**C9H13N3O2S (±1 kJ/mol)**

C[S@@](=O)CNC(=O)[C@@H](N)c1ccncc1: 1.9
C[S@@](=O)CNC(=O)[C@H](N)c1ccncc1: 0.0

**C5H11FNP (±0.8 kJ/mol)**

CP(C)[C@@H]1N[C@@H]1CF: 6.4
CP(C)[C@@H]1N[C@H]1CF: 0.0

**C14H25NO2S (±1.2 kJ/mol)**

CC(=O)[C@@H]1C[C@H]2SCC[C@@H](C(C)C)C[C@@H]2N1CO: 8.4
CC(=O)[C@@H]1C[C@@H]2SCC[C@@H](C(C)C)C[C@H]2N1CO: 3.8
CC(=O)[C@@H]1C[C@@H]2SCC[C@@H](C(C)C)C[C@@H]2N1CO: 0.3
CC(=O)[C@@H]1C[C@@H]2SCC[C@H](C(C)C)C[C@@H]2N1CO: 0.0